Bond lengths and angles of CC(C)(C)/C=C/c1cccc(CF)c1, computed (gas phase, atoms numbered as in the SMILES, hydrogens last):

bond,length (Å)
C1-C2,1.532
C2-C3,1.523
C2-C4,1.532
C2-C5,1.506
C5=C6,1.337
C6-C7,1.470
C7:C8,1.395
C8:C9,1.391
C9:C10,1.386
C10:C11,1.397
C11-C12,1.502
C12-F13,1.384
C11:C14,1.385
C14:C7,1.402

angle,value (degrees)
C1-C2-C3,109.4
C1-C2-C4,108.9
C1-C2-C5,108.2
C3-C2-C4,109.4
C3-C2-C5,112.8
C4-C2-C5,108.1
C2-C5-C6,126.8
C5-C6-C7,126.0
C6-C7-C8,118.8
C6-C7-C14,122.8
C8-C7-C14,118.4
C7-C8-C9,120.9
C8-C9-C10,120.0
C9-C10-C11,119.8